Bonds broken and formed, calculated (gas phase, 298.15 K, bond dissociation enthalpies in kcal/mol, ±0.5 kcal/mol):

NCc1nccc(Cc2ccccc2)n1 + ClCl (chlorine) → NCc1nccc(Cl)n1 + ClCc1ccccc1 (chloromethylbenzene)
Broken: C-C in NCc1nccc(Cc2ccccc2)n1 87.2, Cl-Cl in ClCl (chlorine) 57.8
Formed: C-Cl in NCc1nccc(Cl)n1 92.0, C-Cl in ClCc1ccccc1 (chloromethylbenzene) 71.6
ΔH = 145.0 - 163.6 = -18.6 kcal/mol

Nc1ccnc(Br)n1 + C (methane) → Cc1nccc(N)n1 + Br (hydrogen bromide)
Broken: C-Br in Nc1ccnc(Br)n1 77.9, C-H in C (methane) 104.7
Formed: C-C in Cc1nccc(N)n1 102.0, Br-H in Br (hydrogen bromide) 87.2
ΔH = 182.6 - 189.2 = -6.6 kcal/mol

Nc1ccnc(CO)n1 + C (methane) → CO (methanol) + Cc1nccc(N)n1
Broken: O-C in Nc1ccnc(CO)n1 86.9, C-H in C (methane) 104.7
Formed: O-C in CO (methanol) 91.8, C-H in Cc1nccc(N)n1 92.8
ΔH = 191.6 - 184.6 = 7.0 kcal/mol

Nc1nccc(Br)n1 + CCl (chloromethane) → C (methane) + Nc1nc(Cl)cc(Br)n1
Broken: H-C in Nc1nccc(Br)n1 107.0, C-Cl in CCl (chloromethane) 83.6
Formed: H-C in C (methane) 104.7, C-Cl in Nc1nc(Cl)cc(Br)n1 92.4
ΔH = 190.6 - 197.1 = -6.5 kcal/mol